Calculated positions (nm), displacements from the relaxed shape (nm), forces (kJ/mol/nm, ±9) and work on the way back, half of force times distance (kJ/mol), distorted molecules. Atoms in the order of the SMILES, hydrogens last

O[C@@H](Br)CF

Positions:
O1 -0.0377 -0.1247 0.0387
C2 -0.0577 -0.0028 0.0450
Br3 -0.0346 0.0856 0.2025
C4 0.0312 0.0530 -0.0638
F5 0.1781 0.0234 -0.0682
H6 0.0757 -0.1536 0.0584
H7 -0.1867 -0.0034 0.0457
H8 -0.0081 0.1582 -0.0729
H9 -0.0104 -0.0064 -0.1917

Displacements:
O1 -0.0109 0.0235 -0.0108
C2 -0.0027 0.0116 0.0086
Br3 -0.0097 0.0028 -0.0034
C4 0.0046 0.0018 0.0086
F5 0.0177 -0.0006 -0.0182
H6 0.0068 0.0041 0.0029
H7 -0.0255 -0.0001 0.0283
H8 -0.0205 -0.0007 0.0012
H9 -0.0101 -0.0132 -0.0234

Forces:
O1 5522 -10364 2346
C2 -3093 3205 -2320
Br3 948 1585 3138
C4 -1560 997 -5655
F5 -3594 921 1210
H6 -4675 1414 -916
H7 3288 970 -1368
H8 2043 -347 -331
H9 1121 1620 3897

Work:
O1 164.5
C2 -12.8
Br3 7.7
C4 27.0
F5 43.1
H6 14.3
H7 61.3
H8 21.0
H9 61.9

Sum of the work: 388.2 kJ/mol. Energy above the relaxed shape: 448.4 kJ/mol

FC(F)(F)[C@@H](c1ccccc1)[C@@H]1CO1

Positions:
F1 -0.2565 0.0817 -0.0978
C2 -0.2075 0.1166 0.0307
F3 -0.2590 0.0295 0.1227
F4 -0.2321 0.2394 0.0457
C5 -0.0570 0.1066 0.0354
C6 -0.0212 -0.0457 0.0347
C7 -0.0188 -0.1163 -0.0841
C8 0.0155 -0.2441 -0.1018
C9 0.0713 -0.3065 0.0110
C10 0.0739 -0.2306 0.1209
C11 0.0407 -0.1057 0.1385
C12 0.0136 0.1899 -0.0770
C13 0.1456 0.2431 -0.0593
O14 0.0402 0.3315 -0.0353
H15 -0.0189 0.1448 0.1375
H16 -0.0632 -0.0646 -0.1827
H17 0.0131 -0.2949 -0.2025
H18 0.1093 -0.4069 -0.0016
H19 0.1485 -0.2860 0.2116
H20 0.0544 -0.0611 0.2299
H21 -0.0246 0.1652 -0.1748
H22 0.1875 0.2190 0.0327
H23 0.2122 0.2539 -0.1373

Displacements:
F1 -0.0010 0.0036 -0.0105
C2 -0.0033 -0.0020 0.0009
F3 0.0038 -0.0169 -0.0032
F4 0.0090 -0.0062 -0.0012
C5 -0.0038 0.0024 0.0015
C6 -0.0116 -0.0056 0.0105
C7 0.0021 -0.0047 0.0111
C8 -0.0081 -0.0011 0.0012
C9 -0.0084 -0.0018 0.0027
C10 -0.0169 0.0038 -0.0068
C11 -0.0057 -0.0028 0.0032
C12 0.0024 0.0008 -0.0038
C13 -0.0016 0.0050 -0.0052
O14 0.0055 0.0059 0.0051
H15 0.0039 0.0001 0.0069
H16 0.0019 0.0005 -0.0004
H17 -0.0012 0.0022 -0.0065
H18 -0.0051 -0.0001 -0.0035
H19 0.0144 -0.0045 -0.0031
H20 -0.0006 -0.0127 0.0015
H21 -0.0004 -0.0080 -0.0004
H22 -0.0110 0.0040 -0.0058
H23 0.0023 -0.0030 0.0028

Forces:
F1 348 114 2098
C2 1948 -2672 -1897
F3 -452 1581 -989
F4 -2389 2520 1129
C5 1929 -1524 737
C6 593 2541 -1734
C7 -3124 3333 -4084
C8 1260 -2610 -632
C9 -923 -818 -3009
C10 5453 -6008 5085
C11 -1537 2070 60
C12 -1319 -305 1651
C13 -579 -793 1509
O14 -1310 -446 -1554
H15 -895 -287 -1525
H16 963 -879 2303
H17 -78 702 1278
H18 67 60 587
H19 -2458 1646 -2166
H20 297 1099 1811
H21 -65 715 -270
H22 1291 -653 1299
H23 984 617 -1689

Work:
F1 11.0
C2 1.4
F3 12.6
F4 19.2
C5 4.9
C6 19.7
C7 33.8
C8 4.0
C9 -0.6
C10 74.8
C11 -1.6
C12 4.8
C13 5.4
O14 8.9
H15 7.0
H16 -0.2
H17 3.3
H18 1.2
H19 18.0
H20 5.7
H21 2.8
H22 12.2
H23 2.2

Sum of the work: 250.7 kJ/mol. Energy above the relaxed shape: 260.6 kJ/mol

Nc1ccc(CC(=O)OC(=O)C[N+](=O)[O-])cc1

Positions:
N1 -0.2040 -0.2395 -0.2257
C2 -0.1297 -0.1936 -0.0909
C3 0.0247 -0.1679 -0.1043
C4 0.0668 -0.1280 0.0090
C5 0.0115 -0.0775 0.1153
C6 0.0594 -0.0162 0.2234
C7 0.0347 0.1308 0.2555
O8 0.0104 0.1813 0.3519
O9 0.0158 0.2179 0.1216
C10 0.1094 0.1845 0.0258
O11 0.2240 0.1573 0.0439
C12 0.0550 0.2097 -0.1164
N13 0.1323 0.2163 -0.2083
O14 0.1723 0.1170 -0.2654
O15 0.2077 0.3033 -0.2446
C16 -0.1321 -0.0979 0.1153
C17 -0.1881 -0.1396 0.0189
H18 -0.2794 -0.2834 -0.1880
H19 -0.1418 -0.3002 -0.2699
H20 0.0677 -0.2043 -0.1969
H21 0.1952 -0.1044 0.0152
H22 0.1703 -0.0070 0.2309
H23 0.0598 -0.0559 0.3271
H24 -0.0043 0.3210 -0.0946
H25 -0.0275 0.1496 -0.1107
H26 -0.2140 -0.0303 0.1915
H27 -0.3311 -0.1440 0.0100

Displacements:
N1 -0.0114 -0.0036 -0.0131
C2 -0.0033 -0.0066 0.0094
C3 0.0122 0.0080 -0.0059
C4 -0.0105 -0.0078 -0.0022
C5 0.0057 -0.0036 -0.0060
C6 -0.0150 -0.0093 -0.0140
C7 -0.0010 -0.0077 0.0039
O8 0.0024 -0.0137 -0.0003
O9 -0.0038 0.0093 -0.0085
C10 -0.0001 -0.0050 -0.0051
O11 0.0002 -0.0016 -0.0027
C12 0.0130 -0.0049 -0.0147
N13 -0.0118 0.0056 0.0013
O14 0.0093 0.0135 -0.0010
O15 0.0053 -0.0118 -0.0110
C16 0.0013 -0.0120 -0.0039
C17 0.0108 0.0017 0.0085
H18 0.0040 -0.0082 0.0064
H19 -0.0046 -0.0047 0.0017
H20 -0.0027 0.0050 -0.0134
H21 0.0101 0.0066 0.0056
H22 -0.0123 0.0045 0.0053
H23 0.0109 -0.0027 -0.0054
H24 0.0007 0.0087 0.0081
H25 0.0025 0.0143 0.0093
H26 -0.0225 0.0203 -0.0119
H27 -0.0243 0.0048 -0.0004

Forces:
N1 2906 3949 3888
C2 3674 -64 -6057
C3 -8088 -3858 -3978
C4 11250 2352 1464
C5 -7637 -2171 -455
C6 5744 3938 6908
C7 -588 -2180 -6681
O8 -771 2830 4936
O9 1338 -1847 64
C10 247 1719 139
O11 90 -476 460
C12 -10706 5233 13330
N13 12257 -1309 -11944
O14 -2400 -6461 -409
O15 -460 6946 1744
C16 3948 8302 12270
C17 -12128 -5776 -10733
H18 -2671 -1829 592
H19 849 -1260 -731
H20 561 376 478
H21 -3280 -823 -343
H22 49 -311 -1084
H23 -1316 -609 -584
H24 1783 -2610 -800
H25 -1760 -2068 -1351
H26 2934 -2111 -1476
H27 4174 122 358

Work:
N1 49.1
C2 34.3
C3 53.0
C4 69.8
C5 16.5
C6 109.7
C7 4.3
O8 21.1
O9 11.4
C10 4.7
O11 0.2
C12 180.4
N13 83.7
O14 54.6
O15 51.8
C16 71.2
C17 116.0
H18 -4.1
H19 -0.4
H20 3.0
H21 20.2
H22 3.9
H23 4.8
H24 14.0
H25 23.3
H26 45.7
H27 50.5

Sum of the work: 1092.8 kJ/mol. Energy above the relaxed shape: 1097.0 kJ/mol

C=C(CO/C=C/O)c1cccs1

Positions:
C1 0.0344 -0.0507 0.2644
C2 0.0181 -0.0059 0.1411
C3 0.0802 -0.0724 0.0236
O4 -0.0136 -0.1297 -0.0608
C5 0.0353 -0.1938 -0.1695
C6 0.1578 -0.2031 -0.2051
O7 0.2002 -0.2698 -0.3201
C8 -0.0656 0.1111 0.1096
C9 -0.0932 0.1621 -0.0144
C10 -0.1754 0.2791 -0.0066
C11 -0.2067 0.3139 0.1257
S12 -0.1411 0.2058 0.2335
H13 0.1008 -0.1387 0.2849
H14 -0.0091 -0.0077 0.3541
H15 0.1404 -0.0012 -0.0292
H16 0.1515 -0.1520 0.0653
H17 -0.0472 -0.2384 -0.2283
H18 0.2430 -0.1653 -0.1512
H19 0.1259 -0.2999 -0.3667
H20 -0.0588 0.1180 -0.1055
H21 -0.2056 0.3326 -0.0891
H22 -0.2661 0.3980 0.1547

Displacements:
C1 -0.0010 0.0022 -0.0015
C2 0.0017 0.0002 -0.0007
C3 -0.0039 0.0006 -0.0024
O4 0.0012 0.0015 -0.0034
C5 0.0027 -0.0011 0.0000
C6 -0.0024 0.0004 0.0024
O7 -0.0005 -0.0027 0.0021
C8 -0.0004 -0.0002 -0.0017
C9 0.0011 -0.0008 -0.0019
C10 -0.0001 -0.0002 0.0002
C11 0.0003 -0.0004 0.0044
S12 -0.0027 -0.0008 -0.0017
H13 0.0033 0.0009 0.0017
H14 0.0008 -0.0016 0.0019
H15 -0.0015 -0.0010 0.0027
H16 -0.0007 -0.0015 0.0031
H17 0.0006 -0.0035 -0.0001
H18 -0.0008 -0.0015 0.0012
H19 0.0023 0.0016 0.0012
H20 0.0015 0.0006 -0.0013
H21 0.0031 -0.0016 0.0044
H22 0.0005 0.0005 -0.0001

Forces:
C1 1173 -1526 1308
C2 -1234 785 -597
C3 1760 -1364 1384
O4 -935 -48 171
C5 -3639 -102 246
C6 3571 -756 -1569
O7 1234 863 1372
C8 158 -234 343
C9 -638 851 511
C10 665 -993 2481
C11 20 29 -2558
S12 603 -811 787
H13 -726 843 -352
H14 -47 196 -320
H15 444 522 -529
H16 -792 811 -642
H17 602 312 366
H18 -89 95 50
H19 -1434 -586 -896
H20 88 -108 -271
H21 -661 1090 -1533
H22 -122 129 248

Work:
C1 3.2
C2 0.8
C3 5.5
O4 0.9
C5 4.9
C6 6.3
O7 0.0
C8 0.3
C9 1.2
C10 -0.3
C11 5.6
S12 1.2
H13 1.1
H14 0.5
H15 1.3
H16 1.3
H17 0.4
H18 0.0
H19 2.7
H20 -0.2
H21 5.3
H22 0.0

Sum of the work: 41.9 kJ/mol. Energy above the relaxed shape: 41.4 kJ/mol

O=C(O)CCOC(=S)CO

Positions:
O1 -0.2269 -0.0490 -0.1167
C2 -0.1371 -0.0665 -0.1888
O3 -0.1449 -0.1652 -0.2840
C4 -0.0176 0.0127 -0.2037
C5 0.0114 0.0959 -0.0777
O6 0.0475 0.0071 0.0240
C7 0.0652 0.0531 0.1481
S8 0.0600 0.2159 0.1938
C9 0.0935 -0.0596 0.2417
O10 0.1231 -0.0183 0.3693
H11 -0.2256 -0.2120 -0.2691
H12 -0.0225 0.0820 -0.2895
H13 0.0697 -0.0495 -0.2232
H14 -0.0766 0.1526 -0.0482
H15 0.0915 0.1643 -0.0903
H16 -0.0007 -0.1208 0.2412
H17 0.1748 -0.1170 0.2003
H18 0.1095 0.0781 0.3768

Displacements:
O1 0.0014 -0.0025 -0.0036
C2 0.0023 0.0001 0.0025
O3 -0.0018 -0.0002 -0.0008
C4 -0.0043 -0.0021 -0.0009
C5 -0.0003 -0.0015 0.0017
O6 0.0024 0.0020 -0.0014
C7 -0.0001 -0.0005 0.0011
S8 -0.0008 0.0055 0.0032
C9 0.0009 0.0002 -0.0011
O10 -0.0018 0.0000 -0.0027
H11 0.0020 -0.0017 0.0023
H12 0.0025 0.0012 -0.0007
H13 -0.0010 0.0015 0.0011
H14 0.0002 -0.0009 0.0017
H15 -0.0032 -0.0021 0.0028
H16 -0.0037 0.0019 -0.0017
H17 0.0005 0.0021 -0.0008
H18 -0.0009 0.0008 0.0015

Forces:
O1 -2172 777 2593
C2 -55 -1878 -2988
O3 1486 604 -20
C4 2444 1677 523
C5 -1031 24 -861
O6 98 -727 1329
C7 -7 1916 -501
S8 -5 -1870 -520
C9 -1304 -38 -85
O10 286 356 956
H11 -892 -378 201
H12 -350 -368 272
H13 -126 -185 -72
H14 -90 -9 81
H15 713 659 -417
H16 759 205 -68
H17 248 -366 -169
H18 -3 -396 -254

Work:
O1 7.2
C2 3.9
O3 1.4
C4 7.3
C5 0.6
O6 1.5
C7 0.8
S8 6.0
C9 0.5
O10 1.5
H11 0.3
H12 0.8
H13 0.1
H14 -0.1
H15 2.4
H16 1.2
H17 0.3
H18 0.3

Sum of the work: 36.0 kJ/mol. Energy above the relaxed shape: 36.0 kJ/mol

CC(C)[C@@H](CC=O)N=O

Positions:
C1 0.0728 -0.1482 0.0361
C2 -0.0039 -0.0700 -0.0700
C3 -0.1258 -0.1501 -0.1148
C4 -0.0441 0.0689 -0.0182
C5 0.0690 0.1501 0.0408
C6 0.0564 0.1225 0.1770
O7 0.0025 0.0845 0.2623
N8 -0.1152 0.1374 -0.1315
O9 -0.0793 0.2500 -0.1549
H10 0.0986 -0.2467 -0.0024
H11 0.0117 -0.1613 0.1255
H12 0.1655 -0.0991 0.0657
H13 0.0619 -0.0545 -0.1562
H14 -0.1820 -0.0986 -0.1922
H15 -0.1923 -0.1673 -0.0300
H16 -0.0947 -0.2472 -0.1530
H17 -0.1231 0.0557 0.0566
H18 0.0517 0.2567 0.0222
H19 0.1647 0.1278 -0.0069
H20 0.1775 0.1771 0.2313

Displacements:
C1 0.0000 0.0000 0.0000
C2 0.0000 0.0000 0.0000
C3 0.0000 0.0000 0.0000
C4 0.0000 0.0000 0.0000
C5 0.0000 0.0000 0.0000
C6 -0.0279 -0.0125 -0.0125
O7 0.0000 0.0000 0.0000
N8 0.0000 0.0000 0.0000
O9 0.0000 0.0000 0.0000
H10 0.0000 0.0000 0.0000
H11 0.0000 0.0000 0.0000
H12 0.0000 0.0000 0.0000
H13 0.0000 0.0000 0.0000
H14 0.0000 0.0000 0.0000
H15 0.0000 0.0000 0.0000
H16 0.0000 0.0000 0.0000
H17 0.0000 0.0000 0.0000
H18 0.0000 0.0000 0.0000
H19 0.0000 0.0000 0.0000
H20 0.0000 0.0000 0.0000

Forces:
C1 17 37 9
C2 -31 -47 -16
C3 -19 26 3
C4 -405 1 -1461
C5 -2153 -573 -3342
C6 13415 7164 -3369
O7 -9218 -5719 8620
N8 -250 -63 -176
O9 100 -71 111
H10 -1 -1 16
H11 2 -36 -9
H12 14 -9 6
H13 -7 20 22
H14 2 -13 8
H15 1 -4 -7
H16 3 -4 -2
H17 -95 -15 -88
H18 -50 -52 295
H19 -10 -127 691
H20 -1318 -518 -1311

Work:
C1 0.0
C2 0.0
C3 0.0
C4 0.0
C5 0.0
C6 210.9
O7 0.0
N8 0.0
O9 0.0
H10 0.0
H11 0.0
H12 0.0
H13 0.0
H14 0.0
H15 0.0
H16 0.0
H17 0.0
H18 0.0
H19 0.0
H20 0.0

Sum of the work: 210.9 kJ/mol. Energy above the relaxed shape: 260.6 kJ/mol